**Enthalpies of isomers, computed (gas phase, 298.15 K)**

C5H8N2O3 (±0.8 kJ/mol):

isomer	ΔH relative to the lowest isomer listed (kJ/mol)
CN(/C=C/[N+](=O)[O-])CC=O	0
CN(/C=C\[N+](=O)[O-])CC=O	21

C7H12N2O3 (±0.9 kJ/mol):

isomer	ΔH relative to the lowest isomer listed (kJ/mol)
O=C[C@@H]1CCC[C@H](N[N+](=O)[O-])C1	0
O=C[C@@H]1CCC[C@@H](N[N+](=O)[O-])C1	3

C8H11BrO2 (±0.9 kJ/mol):

isomer	ΔH relative to the lowest isomer listed (kJ/mol)
CC(=O)[C@@H]1C[C@@H](Br)CCC1=O	0
CC(=O)[C@@H]1C[C@H](Br)CCC1=O	6

C11H15F3N4O4S (±4 kJ/mol):

isomer	ΔH relative to the lowest isomer listed (kJ/mol)
CS[C@@]1(CN)O[C@H](CC(=O)c2conn2)C[C@](N)(C(F)(F)F)O1	0
CN/C=C(/NO/C=N/O)c1c(CCO)sc(OC(F)(F)F)c1N	239

C10H12O (±2 kJ/mol):

isomer	ΔH relative to the lowest isomer listed (kJ/mol)
C=CCc1cccc(OC)c1	0
C#CC[C@@H]1CCC=C1C(C)=O	97
CC#C/C=C/C=C/C=C/OC	220

C14H26BBr2NO4SSi (±1.4 kJ/mol):

isomer	ΔH relative to the lowest isomer listed (kJ/mol)
C[C@@]1(C=O)CC[C@H]2[C@@H](B(O)O)N([Si](C)(C)C)[C@@H](Br)C[C@]2(Br)SCO1	0
C[C@@]1(C=O)CC[C@@H]2[C@H](B(O)O)N([Si](C)(C)C)[C@@H](Br)C[C@]2(Br)SCO1	20
C[C@@]1(C=O)CC[C@@H]2[C@@H](B(O)O)N([Si](C)(C)C)[C@H](Br)C[C@@]2(Br)SCO1	24

C9H16FNOS (±1 kJ/mol):

isomer	ΔH relative to the lowest isomer listed (kJ/mol)
C[C@@]12CCC[C@@H](F)[C@@H]1N[C@H](S)OC2	0
C[C@@]12CCC[C@@H](F)[C@H]1N[C@@H](S)OC2	0
C[C@@]12CCC[C@@H](F)[C@@H]1N[C@@H](S)OC2	4
C[C@@]12CCC[C@@H](F)[C@H]1N[C@H](S)OC2	7

C3H8N2O3S (±1.7 kJ/mol):

isomer	ΔH relative to the lowest isomer listed (kJ/mol)
CC(=O)NCS(N)(=O)=O	0
CNS(=O)(=O)CC(N)=O	13
C[S@@](=O)NC(=O)NCO	57
C[S@@](=O)N[C@H](N)C(=O)O	58
NCS(=O)(=O)NCC=O	109
NS(=O)(=O)[C@@H]1COCN1	111
CONC(=O)N[S@@](C)=O	241
CS(=O)(=O)/C(CN)=N/O	253
CSC[C@@](N)(O)[N+](=O)[O-]	274
CN(CS(C)(=O)=O)N=O	285
CS[C@@](N)(O)C[N+](=O)[O-]	293
C[S@@](=O)[C@H](N)C[N+](=O)[O-]	367